## Computed reaction enthalpies from bond strengths (isolated molecules, 298.15 K, bond dissociation enthalpies in kJ/mol, ±1.9 kJ/mol)

C=CCC(=O)CBr + O -> O=C(O)CBr + C=CC: ΔH -29 kJ/mol
  broken: C-C in C=CCC(=O)CBr 286, O-H in O 496
  formed: C-O in O=C(O)CBr 445, C-H in C=CC 366

Clc1cn[nH]c1 + ClCl -> Clc1cn[nH]c1Cl + Cl: ΔH -107 kJ/mol
  broken: C-H in Clc1cn[nH]c1 507, Cl-Cl in ClCl 242
  formed: C-Cl in Clc1cn[nH]c1Cl 425, H-Cl in Cl 431

CCC=C[N+](=O)[O-] + F -> O=[N+]([O-])C=CCF + C: ΔH 45 kJ/mol
  broken: C-C in CCC=C[N+](=O)[O-] 312, F-H in F 570
  formed: C-F in O=[N+]([O-])C=CCF 399, C-H in C 438